Effects of one substituent (calculated, isolated molecules, 298.15 K, machine-learned potential, ±2 kJ/mol)

Bond dissociation enthalpy:

substituent,molecule,product,bond dissociation enthalpy (kJ/mol)
4-methylphenyl,Cc1ccc(CC(=O)CC(N)=O)cc1,Cc1ccc(CC(=O)[CH]C(N)=O)cc1 + [H],381.0
methoxy,COCC(=O)CC(N)=O,COCC(=O)[CH]C(N)=O + [H],377.8
H,CC(=O)CC(N)=O,CC(=O)[CH]C(N)=O + [H],381.3
formyl,NC(=O)CC(=O)CC=O,NC(=O)[CH]C(=O)CC=O + [H],382.1
methyl,CCC(=O)CC(N)=O,CCC(=O)[CH]C(N)=O + [H],381.8
ethyl,CCCC(=O)CC(N)=O,CCCC(=O)[CH]C(N)=O + [H],383.2
aminomethyl,NCCC(=O)CC(N)=O,NCCC(=O)[CH]C(N)=O + [H],382.4
cyano,N#CCC(=O)CC(N)=O,N#CCC(=O)[CH]C(N)=O + [H],393.1
cyclopropyl,NC(=O)CC(=O)CC1CC1,NC(=O)[CH]C(=O)CC1CC1 + [H],382.2
trimethylsilyl,C[Si](C)(C)CC(=O)CC(N)=O,C[Si](C)(C)CC(=O)[CH]C(N)=O + [H],384.5
tert-butyl,CC(C)(C)CC(=O)CC(N)=O,CC(C)(C)CC(=O)[CH]C(N)=O + [H],379.7
benzyl,NC(=O)CC(=O)CCc1ccccc1,NC(=O)[CH]C(=O)CCc1ccccc1 + [H],383.7

Hydrogenation of the C=N bond with [H][H]:

substituent,molecule,product,reaction enthalpy (kJ/mol)
difluoromethyl,CC#CC(=N)CC(F)F,CC#CC(N)CC(F)F,-89.2
cyclobutyl,CC#CC(=N)CC1CCC1,CC#CC(N)CC1CCC1,-81.0
H,CC#CC(C)=N,CC#CC(C)N,-79.4
propargyl,C#CCCC(=N)C#CC,C#CCCC(N)C#CC,-85.0
trifluoromethoxy,CC#CC(=N)COC(F)(F)F,CC#CC(N)COC(F)(F)F,-93.6
aminomethyl,CC#CC(=N)CCN,CC#CC(N)CCN,-75.5

Proton affinity:

substituent,molecule,product,proton affinity (kJ/mol)
phenyl,N#Cc1ccc(C(N)Cc2ccccc2)cc1,N#Cc1ccc(C([NH3+])Cc2ccccc2)cc1,915.3
chloro,N#Cc1ccc(C(N)CCl)cc1,N#Cc1ccc(C([NH3+])CCl)cc1,882.7
carboxymethyl,N#Cc1ccc(C(N)CCC(=O)O)cc1,N#Cc1ccc(C([NH3+])CCC(=O)O)cc1,941.4
aminomethyl,N#Cc1ccc(C(N)CCN)cc1,N#Cc1ccc(C([NH3+])CCN)cc1,957.4
H,CC(N)c1ccc(C#N)cc1,CC([NH3+])c1ccc(C#N)cc1,894.2
4-aminophenyl,N#Cc1ccc(C(N)Cc2ccc(N)cc2)cc1,N#Cc1ccc(C([NH3+])Cc2ccc(N)cc2)cc1,929.7